Bonds broken and formed (computed, isolated molecules, 298.15 K, bond dissociation enthalpies in kJ/mol, ±2 kJ/mol):

CS(=O)(=O)c1ccnc(C=O)c1 + ClCl (chlorine) → O=CCl + CS(=O)(=O)c1ccnc(Cl)c1: ΔH -101 kJ/mol
  broken: C-C in CS(=O)(=O)c1ccnc(C=O)c1 391, Cl-Cl in ClCl (chlorine) 242
  formed: C-Cl in O=CCl 347, C-Cl in CS(=O)(=O)c1ccnc(Cl)c1 387